Calculated conformers (gas phase, atoms numbered as in the SMILES, hydrogens last, machine-learned potential, ±0.4 kJ/mol)

OCC[C@@H]1CS[C@@H]2CNC[C@H]3CN[C@@H]3[C@H]12:

| conformer | shape | energy above the lowest (kJ/mol) |
| --- | --- | --- |
| 1 | H16-O1-C2-C3 50°; O1-C2-C3-C4 -73°; C2-C3-C4-C5 -129°; hydrogen bond O1-H···N13 1.90 Å | 0.0 |
| 2 | H16-O1-C2-C3 -38°; O1-C2-C3-C4 -64°; C2-C3-C4-C5 175°; hydrogen bond O1-H···N13 2.00 Å | 10.7 |
| 3 | H16-O1-C2-C3 -64°; O1-C2-C3-C4 -170°; C2-C3-C4-C5 -61° | 14.5 |
| 4 | H16-O1-C2-C3 80°; O1-C2-C3-C4 -65°; C2-C3-C4-C5 55° | 18.9 |
| 5 | H16-O1-C2-C3 58°; O1-C2-C3-C4 -179°; C2-C3-C4-C5 -74° | 21.6 |

OCC[C@@H]1CS[C@@H]2NCC[C@@H]12:

| conformer | shape | energy above the lowest (kJ/mol) |
| --- | --- | --- |
| 1 | H12-O1-C2-C3 -179°; O1-C2-C3-C4 -60°; C2-C3-C4-C5 -60° | 0.0 |
| 2 | H12-O1-C2-C3 177°; O1-C2-C3-C4 59°; C2-C3-C4-C5 -176° | 0.4 |
| 3 | H12-O1-C2-C3 -66°; O1-C2-C3-C4 -58°; C2-C3-C4-C5 -61° | 1.6 |
| 4 | H12-O1-C2-C3 -179°; O1-C2-C3-C4 -178°; C2-C3-C4-C5 -62° | 2.5 |
| 5 | H12-O1-C2-C3 176°; O1-C2-C3-C4 59°; C2-C3-C4-C5 -173° | 3.0 |

OCC[C@@H]1CS[C@@H]2NCC[C@H]12:

| conformer | shape | energy above the lowest (kJ/mol) |
| --- | --- | --- |
| 1 | H12-O1-C2-C3 177°; O1-C2-C3-C4 173°; C2-C3-C4-C5 179° | 0.0 |
| 2 | H12-O1-C2-C3 178°; O1-C2-C3-C4 58°; C2-C3-C4-C5 -178° | 6.2 |
| 3 | H12-O1-C2-C3 -179°; O1-C2-C3-C4 -69°; C2-C3-C4-C5 -168° | 7.4 |
| 4 | H12-O1-C2-C3 178°; O1-C2-C3-C4 70°; C2-C3-C4-C5 -70° | 7.9 |
| 5 | H12-O1-C2-C3 -179°; O1-C2-C3-C4 -175°; C2-C3-C4-C5 -64° | 8.6 |

OCC[C@@H]1CS[C@H]2NCC[C@H]12:

| conformer | shape | energy above the lowest (kJ/mol) |
| --- | --- | --- |
| 1 | H12-O1-C2-C3 180°; O1-C2-C3-C4 -64°; C2-C3-C4-C5 -76° | 0.0 |
| 2 | H12-O1-C2-C3 -62°; O1-C2-C3-C4 -180°; C2-C3-C4-C5 -78° | 3.4 |
| 3 | H12-O1-C2-C3 -178°; O1-C2-C3-C4 179°; C2-C3-C4-C5 -76° | 3.6 |
| 4 | H12-O1-C2-C3 67°; O1-C2-C3-C4 63°; C2-C3-C4-C5 -157° | 5.8 |
| 5 | H12-O1-C2-C3 70°; O1-C2-C3-C4 -63°; C2-C3-C4-C5 64° | 6.9 |